**Conformers, computed (isolated molecules, atoms numbered as in the SMILES, hydrogens last, ±0.1 kcal/mol)**

CC(=O)N1CCO[C@H]([N+](=O)[O-])C1

conformer	shape	energy above the lowest (kcal/mol)
1	C1-C2-N4-C5 179°; O7-C8-N9-O10 4°	0.00
2	C1-C2-N4-C5 -9°; O7-C8-N9-O10 -21°	1.56
3	C1-C2-N4-C5 -175°; O7-C8-N9-O10 -14°	3.64
4	C1-C2-N4-C5 -179°; O7-C8-N9-O10 162°	3.77
5	C1-C2-N4-C5 0°; O7-C8-N9-O10 -42°	4.24

O=C(O)c1nscc1OCCl

conformer	shape	energy above the lowest (kcal/mol)
1	O1-C2-O3-H12 -179°; O1-C2-C4-N5 176°; C7-C8-O9-C10 -112°; C8-O9-C10-Cl11 71°; hydrogen bond O3-H···N5 2.05 Å	0.00
2	O1-C2-O3-H12 1°; O1-C2-C4-N5 -161°; C7-C8-O9-C10 101°; C8-O9-C10-Cl11 -74°	1.63
3	O1-C2-O3-H12 1°; O1-C2-C4-N5 16°; C7-C8-O9-C10 95°; C8-O9-C10-Cl11 -75°	3.85

O=Cc1ccc(S(=O)(=O)c2ccccc2)nc1

conformer	shape	energy above the lowest (kcal/mol)
1	O1-C2-C3-C4 0°; C5-C6-S7-O8 -122°; C6-S7-C10-C11 -92°	0.00
2	O1-C2-C3-C4 -179°; C5-C6-S7-O8 -120°; C6-S7-C10-C11 91°	0.43